**Calculated electron affinities of radicals (isolated molecules, 298.15 K, ±0.4 kcal/mol)**

radical: anion, electron affinity (kcal/mol)
O=C[CH]N=CCO: O=C[CH-]N=CCO, 51.0
[O]CC=NCC=O: O=CCN=CC[O-], 59.2
[C]#Cc1nn[nH]n1: [C-]#Cc1nn[nH]n1, 84.6
C#CC1=N[N]N=N1: C#Cc1nn[n-]n1, 96.5
NC1CCC(C[O])C1: NC1CCC(C[O-])C1, 51.8